Calculated deprotonation enthalpies (gas phase, 298.15 K, machine-learned potential, ±0.4 kcal/mol)

CNc1ccno1

ion formed: atom, deprotonation enthalpy (kcal/mol)
- C[N-]c1ccno1: N, 353.7

CNc1ccns1

- C[N-]c1ccns1: N, 350.3

CNc1ccoc1

- C[N-]c1ccoc1: N, 371.1